Conformers, computed (isolated molecules, atoms numbered as in the SMILES, hydrogens last, ±0.1 kcal/mol)

**Br/C=C/C=C/C1CC1**

| conformer | shape | ΔE (kcal/mol) |
| --- | --- | --- |
| 1 | C2-C3-C4-C5 180°; C4-C5-C6-C7 18° | 0.00 |
| 2 | C2-C3-C4-C5 36°; C4-C5-C6-C7 -91° | 3.17 |

17
Br/C=C/C=C/C1CC1 conformer 1, 0.00 kcal/mol
Br 2.9182 3.9604 1.1690
C 2.3165 2.2269 0.7623
C 1.0974 1.9862 0.2741
C 0.6363 0.6474 -0.0443
C -0.5874 0.3982 -0.5316
C -1.1344 -0.9378 -0.8454
C -0.5318 -2.1903 -0.2840
C -1.8606 -1.7133 0.2304
H 3.0483 1.4591 0.9609
H 0.4167 2.8111 0.1020
H 1.3298 -0.1692 0.1210
H -1.2533 1.2385 -0.7054
H -1.5694 -1.0252 -1.8325
H -0.5170 -3.0635 -0.9174
H 0.3168 -2.0959 0.3756
H -1.8789 -1.2724 1.2156
H -2.7473 -2.2602 -0.0502

17
Br/C=C/C=C/C1CC1 conformer 2, 3.17 kcal/mol
Br -0.1352 2.8952 4.0109
C 0.1836 1.6053 2.6793
C 0.1900 1.9050 1.3809
C 0.3898 0.9042 0.3285
C -0.0782 -0.3488 0.3791
C 0.0979 -1.3740 -0.6730
C -0.9460 -1.5041 -1.7570
C 0.4346 -1.0067 -2.0863
H 0.3626 0.6166 3.0721
H 0.0607 2.9371 1.0793
H 0.9406 1.2310 -0.5458
H -0.6646 -0.6505 1.2416
H 0.5016 -2.3144 -0.3201
H -1.2262 -2.4951 -2.0787
H -1.7428 -0.7759 -1.7501
H 0.5380 0.0394 -2.3292
H 1.0936 -1.6644 -2.6313

**Br/C=C\C=C\C1CC1**

| conformer | shape | ΔE (kcal/mol) |
| --- | --- | --- |
| 1 | C2-C3-C4-C5 -180°; C4-C5-C6-C7 -14° | 0.00 |
| 2 | C2-C3-C4-C5 36°; C4-C5-C6-C7 91° | 4.10 |
| 3 | C2-C3-C4-C5 -15°; C4-C5-C6-C7 94° | 4.41 |

17
Br/C=C\C=C\C1CC1 conformer 1, 0.00 kcal/mol
Br -0.7834 0.0887 -3.8922
C 0.9781 0.0166 -3.2263
C 1.2759 -0.1191 -1.9306
C 0.3372 -0.2360 -0.8345
C 0.7345 -0.3658 0.4402
C -0.1541 -0.4487 1.6161
C -1.6054 -0.0823 1.5407
C -0.6511 0.8286 2.2579
H 1.7222 0.0946 -4.0014
H 2.3320 -0.1454 -1.6851
H -0.7168 -0.2196 -1.0791
H 1.8001 -0.3972 0.6488
H 0.0995 -1.2333 2.3168
H -1.9975 0.2569 0.5946
H -2.2951 -0.6617 2.1344
H -0.3863 1.7513 1.7645
H -0.6898 0.8723 3.3354

17
Br/C=C\C=C\C1CC1 conformer 2, 4.10 kcal/mol
Br 0.1504 2.3451 2.5006
C 1.2970 0.8737 2.7617
C 1.4267 -0.1740 1.9438
C 0.7722 -0.4657 0.6712
C 0.4480 0.4279 -0.2720
C -0.2382 0.1054 -1.5410
C -1.7482 0.1522 -1.5897
C -1.0242 -1.1589 -1.7162
H 1.8429 0.9476 3.6878
H 2.1000 -0.9409 2.3128
H 0.5834 -1.5158 0.4800
H 0.6933 1.4716 -0.1190
H 0.2523 0.4862 -2.4274
H -2.2137 0.5687 -2.4697
H -2.2562 0.3486 -0.6575
H -1.0856 -1.8388 -0.8806
H -1.0001 -1.6330 -2.6849

17
Br/C=C\C=C\C1CC1 conformer 3, 4.41 kcal/mol
Br -3.1976 -1.7685 -0.7657
C -2.3143 -2.1576 0.8482
C -1.2483 -1.5250 1.3497
C -0.4499 -0.4039 0.8671
C -0.4178 0.1310 -0.3631
C 0.4681 1.2482 -0.7585
C 1.8089 0.9438 -1.3833
C 1.7309 1.5659 -0.0163
H -2.7811 -2.9773 1.3689
H -0.9382 -1.9172 2.3126
H 0.2071 0.0221 1.6162
H -1.0545 -0.2631 -1.1434
H -0.0481 2.0935 -1.1959
H 2.1347 1.5564 -2.2097
H 2.0958 -0.0956 -1.4354
H 1.9982 0.9430 0.8233
H 2.0062 2.6042 0.0853

**CN(c1cccnc1)[C@@H](N)[C@@]1(O)CC[C@@H](C(F)(F)C(C)(C)C)C1**

| conformer | shape | ΔE (kcal/mol) |
| --- | --- | --- |
| 1 | C1-N2-C3-C4 -174°; C1-N2-C9-N10 -46°; N2-C9-N10-H32 -60°; N2-C9-C11-O12 171°; C9-C11-O12-H34 45°; hydrogen bond O12-H···N10 2.22 Å | 0.00 |
| 2 | C1-N2-C3-C4 170°; C1-N2-C9-N10 -66°; N2-C9-N10-H32 -59°; N2-C9-C11-O12 -77°; C9-C11-O12-H34 -80° | 1.09 |
| 3 | C1-N2-C3-C4 19°; C1-N2-C9-N10 143°; N2-C9-N10-H32 -46°; N2-C9-C11-O12 -69°; C9-C11-O12-H34 -40°; hydrogen bond O12-H···N10 2.24 Å | 2.79 |
| 4 | C1-N2-C3-C4 118°; C1-N2-C9-N10 67°; N2-C9-N10-H32 -146°; N2-C9-C11-O12 -77°; C9-C11-O12-H34 69° | 2.91 |
| 5 | C1-N2-C3-C4 82°; C1-N2-C9-N10 39°; N2-C9-N10-H32 -164°; N2-C9-C11-O12 -55°; C9-C11-O12-H34 45° | 3.65 |

**CN(c1cccnc1)[C@@H](N)[C@]1(O)CC[C@H](C(F)(F)C(C)(C)C)C1**

| conformer | shape | ΔE (kcal/mol) |
| --- | --- | --- |
| 1 | C1-N2-C3-C4 -172°; C1-N2-C9-N10 -36°; N2-C9-N10-H32 -63°; N2-C9-C11-O12 50°; C9-C11-O12-H34 -49° | 0.00 |
| 2 | C1-N2-C3-C4 -175°; C1-N2-C9-N10 -32°; N2-C9-N10-H32 -67°; N2-C9-C11-O12 177°; C9-C11-O12-H34 39°; hydrogen bond O12-H···N10 2.13 Å | 0.71 |
| 3 | C1-N2-C3-C4 -5°; C1-N2-C9-N10 -61°; N2-C9-N10-H32 80°; N2-C9-C11-O12 -76°; C9-C11-O12-H34 82° | 1.28 |
| 4 | C1-N2-C3-C4 0°; C1-N2-C9-N10 -37°; N2-C9-N10-H32 -168°; N2-C9-C11-O12 -174°; C9-C11-O12-H34 83° | 2.75 |
| 5 | C1-N2-C3-C4 -1°; C1-N2-C9-N10 -30°; N2-C9-N10-H32 91°; N2-C9-C11-O12 -60°; C9-C11-O12-H34 72° | 2.80 |